**Enthalpies of isomers of C10H10N2O (calculated, isolated molecules, 298.15 K, ±0.6 kcal/mol)**

isomer: relative enthalpy (kcal/mol)
N#CCNC(=O)Cc1ccccc1: 0.0
N#Cc1cccc(C(=O)CCN)c1: 8.0
NC(=O)/C=C/C=C/c1ccncc1: 10.8
N#Cc1ccc([C@H](N)CC=O)cc1: 11.9
Cc1ccc(CC(=O)C=[N+]=[N-])cc1: 32.1
C#CC[C@H](Cc1ccncc1)N=O: 96.5